# Computed geometry and vibrations (isolated molecules, Å, at the energy minimum)

## CC/C=C/C=C/C=C/CC(=O)O, C10H14O2

Harmonic vibrations (cm^-1): 26, 32, 41, 58, 91, 123, 147, 190, 206, 250, 269, 284, 358, 381, 429, 475, 516, 545, 582, 639, 663, 780, 795, 839, 890, 898, 919, 947, 953, 987, 1024, 1035, 1094, 1102, 1130, 1150, 1163, 1188, 1216, 1246, 1278, 1296, 1315, 1322, 1327, 1332, 1348, 1385, 1413, 1421, 1458, 1490, 1506, 1513, 1647, 1698, 1706, 1821, 3026, 3030, 3038, 3074, 3102, 3114, 3121, 3127, 3136, 3137, 3143, 3150, 3171, 3772
Zero-point energy: 137.4 kcal/mol
Entropy at 298.15 K (vibrations below 60 cm^-1 counted as 60): 493.1 J/(mol K)
Rotational constants (GHz): 5.046, 0.190, 0.187

26
CC/C=C/C=C/C=C/CC(=O)O
C -4.2942 0.9320 0.9142
H 6.0293 -2.1210 -3.0851
O 4.3412 -0.6120 -3.2477
C -3.0038 0.1787 0.9141
H 0.4887 1.1789 -0.8421
H 3.9926 -1.8538 -0.3540
H -4.8589 0.4093 2.9423
C 4.1198 -0.8953 -0.8557
C 1.7261 -0.5074 -0.2665
H -5.0687 0.3216 0.4424
H 4.8943 -0.3583 -0.2993
H -4.1874 1.8325 0.3075
H 1.7234 -1.4395 0.2909
C 4.6927 -1.1408 -2.2276
H -5.7050 1.8181 2.3057
H -4.0168 1.9502 2.8069
H -2.9885 -0.7632 1.4567
C -1.8784 0.5894 0.3110
H 2.8500 0.8015 -1.4631
H -1.8813 1.5295 -0.2325
C 0.4903 0.2460 -0.2875
C -0.6366 -0.1538 0.3324
O 5.7025 -2.0358 -2.1808
C 2.8460 -0.1186 -0.8912
H -0.6308 -1.0893 0.8834
C -4.7468 1.3011 2.3255

## CC/C=C/C=C/C=C\CC(=O)O, C10H14O2

Harmonic vibrations (cm^-1): 13, 32, 44, 60, 85, 102, 149, 187, 214, 232, 264, 308, 367, 439, 457, 474, 521, 525, 608, 648, 681, 736, 786, 831, 888, 907, 918, 947, 962, 992, 1019, 1023, 1036, 1094, 1129, 1144, 1159, 1194, 1225, 1241, 1268, 1291, 1298, 1324, 1334, 1335, 1370, 1400, 1413, 1451, 1456, 1490, 1506, 1513, 1637, 1690, 1698, 1822, 3027, 3027, 3039, 3074, 3101, 3115, 3121, 3128, 3136, 3143, 3153, 3160, 3195, 3775
Zero-point energy: 137.4 kcal/mol
Entropy at 298.15 K (vibrations below 60 cm^-1 counted as 60): 495.2 J/(mol K)
Rotational constants (GHz): 2.883, 0.214, 0.205

26
CC/C=C/C=C/C=C\CC(=O)O
C -3.9675 1.0740 -1.0222
C 0.8423 0.2137 -0.0552
H 4.1837 0.3170 0.7890
C 4.3821 -2.3211 0.8225
C -0.2234 1.0383 -0.0917
H -5.0258 2.2943 0.4252
H -0.0998 2.0715 0.2187
H 5.0116 -4.0574 1.0863
H -4.2552 1.6814 -1.8843
H 2.2405 1.6798 0.6807
C 3.2578 -0.1220 0.4442
H -4.7709 0.6300 0.9405
H -1.6676 -0.3966 -0.8391
H 0.7097 -0.8140 -0.3745
C -2.5957 1.4665 -0.5792
C -1.5425 0.6371 -0.5300
H -3.9559 0.0352 -1.3554
O 5.2217 -1.8456 1.5388
H -6.0028 1.0019 -0.2692
C 3.3243 -1.5668 0.0620
O 4.2955 -3.6473 0.5856
C 2.1549 0.6413 0.3818
H 2.3765 -2.0839 0.2050
H 3.5714 -1.6846 -0.9982
C -5.0052 1.2595 0.0832
H -2.4598 2.4979 -0.2645

## Oc1cnnnc1N(O)[C@@H](O)CC(F)F, C6H8F2N4O3

Harmonic vibrations (cm^-1): 40, 56, 72, 110, 144, 186, 202, 238, 263, 300, 335, 396, 405, 441, 472, 483, 521, 556, 576, 599, 615, 637, 663, 706, 726, 767, 797, 870, 895, 942, 952, 997, 1019, 1069, 1104, 1115, 1132, 1151, 1165, 1233, 1252, 1272, 1291, 1327, 1353, 1376, 1400, 1418, 1434, 1447, 1451, 1481, 1482, 1602, 1624, 3018, 3092, 3142, 3155, 3209, 3672, 3681, 3710
Zero-point energy: 104.1 kcal/mol
Entropy at 298.15 K (vibrations below 60 cm^-1 counted as 60): 475.3 J/(mol K)
Rotational constants (GHz): 1.347, 0.349, 0.292

23
Oc1cnnnc1N(O)[C@@H](O)CC(F)F
F -1.9774 2.2191 -0.4732
H -1.2772 -1.4145 -1.8658
H -0.3529 3.1006 0.2773
C -1.2736 2.6499 0.6352
H -0.7862 1.9404 2.5547
C 0.7364 -1.0090 -0.5144
H -1.9571 0.3361 -0.5865
N -0.1513 0.0143 -0.1563
O 1.2246 1.3338 1.2023
H 0.1205 -0.2520 1.9173
N 2.8460 -1.9150 -0.1542
F -2.0416 3.6029 1.2112
O -0.6051 -1.9384 -2.3260
C 1.5409 -2.7654 -1.8316
N 2.6856 -2.7628 -1.1368
H -2.0137 0.9801 1.7290
C -1.0726 1.5090 1.5976
H 1.4639 -3.4875 -2.6317
O -1.4949 -0.4641 -0.2971
C 0.5010 -1.8989 -1.5735
H 1.9444 0.7019 1.0577
N 1.8824 -1.0583 0.1598
C 0.0579 0.5776 1.2049

## N#Cc1scc2c3c(ccc12)CCSC3, C12H9NS2

Harmonic vibrations (cm^-1): 50, 90, 102, 105, 196, 196, 211, 260, 318, 332, 363, 409, 417, 476, 489, 504, 524, 558, 576, 594, 660, 703, 723, 736, 772, 780, 819, 855, 868, 901, 922, 963, 983, 1003, 1039, 1084, 1160, 1172, 1193, 1201, 1212, 1225, 1245, 1271, 1327, 1334, 1391, 1398, 1434, 1460, 1470, 1473, 1477, 1557, 1572, 1664, 2263, 3023, 3025, 3046, 3067, 3084, 3118, 3174, 3201, 3250
Zero-point energy: 111.6 kcal/mol
Entropy at 298.15 K (vibrations below 60 cm^-1 counted as 60): 463.8 J/(mol K)
Rotational constants (GHz): 1.182, 0.293, 0.238

24
N#Cc1scc2c3c(ccc12)CCSC3
H -0.1405 2.9902 -1.0785
C -1.9924 -3.7375 -1.4146
H 2.1354 2.6412 -0.2201
C -0.0228 2.5577 -0.0814
H -0.7976 3.0018 0.5483
C 1.3396 2.9320 0.4676
C 0.1551 -1.2513 0.3006
H 2.5540 0.2199 0.9696
C -1.0467 -3.0224 -0.6438
H 1.4119 4.0051 0.6327
H 1.6033 -2.3714 1.5605
N -2.7764 -4.3032 -2.0561
C -0.2641 1.0713 -0.1798
C -1.3307 0.6588 -1.0499
C 0.7776 -2.3531 0.8695
H 1.5201 -0.1776 2.3345
S 1.6272 2.1428 2.0605
C 1.5978 0.4507 1.4466
H -1.8857 1.4343 -1.5628
C 0.4657 0.1361 0.5060
H -2.4629 -0.9292 -1.9215
S 0.0952 -3.8115 0.3487
C -0.9043 -1.6398 -0.5791
C -1.6589 -0.6448 -1.2574

## FC(F)/C=C/[C@@H]1CCN[C@@H]1Cl, C7H10ClF2N

Harmonic vibrations (cm^-1): 32, 69, 71, 109, 116, 160, 227, 273, 329, 364, 433, 504, 517, 582, 633, 640, 706, 811, 853, 865, 913, 951, 997, 1011, 1047, 1083, 1088, 1113, 1150, 1171, 1184, 1218, 1243, 1256, 1278, 1287, 1304, 1322, 1335, 1361, 1374, 1399, 1441, 1460, 1500, 1536, 1734, 3042, 3057, 3079, 3098, 3105, 3134, 3155, 3160, 3176, 3589
Zero-point energy: 105.3 kcal/mol
Entropy at 298.15 K (vibrations below 60 cm^-1 counted as 60): 443.4 J/(mol K)
Rotational constants (GHz): 1.835, 0.408, 0.367

21
FC(F)/C=C/[C@@H]1CCN[C@@H]1Cl
H -2.1739 0.9824 -1.1932
H 1.5845 0.4059 3.1370
H -0.4035 1.3700 0.3745
H 3.0894 0.0664 1.3277
H -0.6798 -0.0957 2.3085
C 0.2232 -0.1186 1.7100
H -2.1061 -1.9012 -2.3287
F -2.5314 -0.3513 -3.5055
C -2.5222 -0.8975 -2.2569
C 2.3034 0.8131 1.2021
C -1.7837 -0.0209 -1.3143
H -0.3543 -1.4634 -0.8149
H 2.7527 1.8017 1.2689
C 0.0807 0.3958 0.2805
F -3.8264 -1.0040 -1.8791
H 1.9184 -0.3023 -0.6255
N 1.2567 0.6795 2.2238
C 1.5538 0.5932 -0.1258
H 1.6623 1.4292 -0.8116
Cl 0.6629 -1.9328 1.6818
C -0.7068 -0.4495 -0.6594